Bond dissociation enthalpy by substituent, calculated (isolated molecules, 298.15 K, ±3 kJ/mol):

substituent: molecule, product, bond dissociation enthalpy (kJ/mol)
- hydroxymethyl: C=CC(CO)OC(=O)CC#CC, C=C[CH]CO + CC#CCC([O])=O, 321
- H: C=CCOC(=O)CC#CC, [CH2]C=C + CC#CCC([O])=O, 308
- fluoro: C=CC(F)OC(=O)CC#CC, C=C[CH]F + CC#CCC([O])=O, 329
- bromo: C=CC(Br)OC(=O)CC#CC, C=C[CH]Br + CC#CCC([O])=O, 307
- formyl: C=CC(C=O)OC(=O)CC#CC, C=C[CH]C=O + CC#CCC([O])=O, 282
- acetamido: C=CC(NC(C)=O)OC(=O)CC#CC, C=C[CH]NC(C)=O + CC#CCC([O])=O, 296

- benzyl: Cc1cccc(C(=O)NCCc2ccccc2)c1, Cc1c[c]ccc1 + O=[C]NCCc1ccccc1, 426
- formyl: Cc1cccc(C(=O)NCC=O)c1, Cc1c[c]ccc1 + O=[C]NCC=O, 428
- methoxycarbonyl: COC(=O)CNC(=O)c1cccc(C)c1, COC(=O)CN[C]=O + Cc1c[c]ccc1, 427
- vinyl: C=CCNC(=O)c1cccc(C)c1, C=CCN[C]=O + Cc1c[c]ccc1, 423
- ethyl: CCCNC(=O)c1cccc(C)c1, CCCN[C]=O + Cc1c[c]ccc1, 422
- phenyl: Cc1cccc(C(=O)NCc2ccccc2)c1, Cc1c[c]ccc1 + O=[C]NCc1ccccc1, 424
- methylthio: CSCNC(=O)c1cccc(C)c1, CSCN[C]=O + Cc1c[c]ccc1, 424
- cyano: Cc1cccc(C(=O)NCC#N)c1, Cc1c[c]ccc1 + N#CCN[C]=O, 430
- dimethylamino: Cc1cccc(C(=O)NCN(C)C)c1, Cc1c[c]ccc1 + CN(C)CN[C]=O, 421
- mercapto: Cc1cccc(C(=O)NCS)c1, Cc1c[c]ccc1 + O=[C]NCS, 429
- acetamido: CC(=O)NCNC(=O)c1cccc(C)c1, CC(=O)NCN[C]=O + Cc1c[c]ccc1, 429
- ethynyl: C#CCNC(=O)c1cccc(C)c1, C#CCN[C]=O + Cc1c[c]ccc1, 425
- carbamoyl: Cc1cccc(C(=O)NCC(N)=O)c1, Cc1c[c]ccc1 + NC(=O)CN[C]=O, 429
- hydroxy: Cc1cccc(C(=O)NCO)c1, Cc1c[c]ccc1 + O=[C]NCO, 430
- methoxy: COCNC(=O)c1cccc(C)c1, COCN[C]=O + Cc1c[c]ccc1, 422
- acetyl: CC(=O)CNC(=O)c1cccc(C)c1, CC(=O)CN[C]=O + Cc1c[c]ccc1, 427
- amino: Cc1cccc(C(=O)NCN)c1, Cc1c[c]ccc1 + NCN[C]=O, 424
- isopropyl: Cc1cccc(C(=O)NCC(C)C)c1, Cc1c[c]ccc1 + CC(C)CN[C]=O, 423
- aminomethyl: Cc1cccc(C(=O)NCCN)c1, Cc1c[c]ccc1 + NCCN[C]=O, 423
- fluoro: Cc1cccc(C(=O)NCF)c1, Cc1c[c]ccc1 + O=[C]NCF, 426
- bromo: Cc1cccc(C(=O)NCBr)c1, Cc1c[c]ccc1 + O=[C]NCBr, 429
- methylsulfonyl: Cc1cccc(C(=O)NCS(C)(=O)=O)c1, Cc1c[c]ccc1 + CS(=O)(=O)CN[C]=O, 433
- chloro: Cc1cccc(C(=O)NCCl)c1, Cc1c[c]ccc1 + O=[C]NCCl, 428
- carboxy: Cc1cccc(C(=O)NCC(=O)O)c1, Cc1c[c]ccc1 + O=[C]NCC(=O)O, 428
- hydroxymethyl: Cc1cccc(C(=O)NCCO)c1, Cc1c[c]ccc1 + O=[C]NCCO, 427
- trifluoromethyl: Cc1cccc(C(=O)NCC(F)(F)F)c1, Cc1c[c]ccc1 + O=[C]NCC(F)(F)F, 429
- tert-butyl: Cc1cccc(C(=O)NCC(C)(C)C)c1, Cc1c[c]ccc1 + CC(C)(C)CN[C]=O, 423
- methyl: CCNC(=O)c1cccc(C)c1, CCN[C]=O + Cc1c[c]ccc1, 423
- nitro: Cc1cccc(C(=O)NC[N+](=O)[O-])c1, Cc1c[c]ccc1 + O=[C]NC[N+](=O)[O-], 436
- cyclopropyl: Cc1cccc(C(=O)NCC2CC2)c1, Cc1c[c]ccc1 + O=[C]NCC1CC1, 422
- H: CNC(=O)c1cccc(C)c1, CN[C]=O + Cc1c[c]ccc1, 423
- acetoxy: CC(=O)OCNC(=O)c1cccc(C)c1, CC(=O)OCN[C]=O + Cc1c[c]ccc1, 427